**Calculated conformers (gas phase, atoms numbered as in the SMILES, hydrogens last, ±0.1 kcal/mol)**

OC/C=N/CO

conformer: shape, energy above the lowest (kcal/mol)
- 1: H7-O1-C2-C3 0°; O1-C2-C3-N4 0°; C3-N4-C5-O6 0°; N4-C5-O6-H13 180°; hydrogen bond O1-H···N4 2.03 Å, 0.00
- 2: H7-O1-C2-C3 1°; O1-C2-C3-N4 -1°; C3-N4-C5-O6 124°; N4-C5-O6-H13 53°; hydrogen bond O1-H···N4 2.05 Å, 0.34
- 3: H7-O1-C2-C3 -67°; O1-C2-C3-N4 129°; C3-N4-C5-O6 129°; N4-C5-O6-H13 49°, 3.22
- 4: H7-O1-C2-C3 -68°; O1-C2-C3-N4 125°; C3-N4-C5-O6 -127°; N4-C5-O6-H13 -49°, 3.46

13
OC/C=N/CO conformer 1, 0.00 kcal/mol
O -1.8085 0.2420 -1.8285
C -0.5095 0.7624 -1.7641
C 0.2010 0.3727 -0.5053
N -0.4044 -0.3594 0.3333
C 0.2531 -0.7521 1.5439
O 1.5684 -0.2354 1.6294
H -1.9237 -0.2616 -1.0113
H 0.0824 0.4112 -2.6157
H -0.5353 1.8553 -1.8247
H 1.2166 0.7323 -0.3552
H 0.2647 -1.8441 1.5658
H -0.3575 -0.3941 2.3759
H 1.9528 -0.5292 2.4565

13
OC/C=N/CO conformer 2, 0.34 kcal/mol
O 1.4165 0.9711 1.7352
C 0.3246 1.5906 1.1154
C -0.3675 0.6842 0.1476
N 0.0649 -0.4921 -0.0326
C -0.6363 -1.3362 -0.9789
O 0.2446 -1.8090 -1.9612
H 1.4629 0.0840 1.3552
H 0.6490 2.4860 0.5746
H -0.4015 1.9191 1.8661
H -1.2378 1.0802 -0.3834
H -1.0823 -2.1586 -0.4150
H -1.4218 -0.7958 -1.5116
H 0.9847 -2.2235 -1.5116

13
OC/C=N/CO conformer 3, 3.22 kcal/mol
O 1.0729 1.8741 1.7347
C 0.3782 1.7755 0.5018
C 0.4703 0.3907 -0.0606
N -0.5657 -0.2422 -0.4259
C -0.3723 -1.5737 -0.9641
O -1.2161 -2.4849 -0.3107
H 0.6045 1.3429 2.3816
H -0.6721 2.0545 0.5930
H 0.8684 2.4790 -0.1704
H 1.4741 -0.0453 -0.1147
H 0.6463 -1.9422 -0.8207
H -0.5917 -1.5270 -2.0341
H -2.0967 -2.1014 -0.3098

13
OC/C=N/CO conformer 4, 3.46 kcal/mol
O 2.1589 -1.5929 -0.8430
C 0.8882 -1.6333 -0.2106
C 0.4602 -0.2636 0.2182
N -0.6466 0.2288 -0.1564
C -0.9639 1.5684 0.2987
O -2.2224 1.5812 0.9186
H 2.0578 -1.1325 -1.6782
H 1.0142 -2.2697 0.6644
H 0.1203 -2.0650 -0.8528
H 1.1642 0.2900 0.8488
H -0.2535 1.9417 1.0400
H -0.9470 2.2207 -0.5785
H -2.8304 1.1262 0.3308

OCC/C=N\CC1CC1

- 1: H10-O1-C2-C3 60°; O1-C2-C3-C4 -64°; C2-C3-C4-N5 104°; C4-N5-C6-C7 -134°; N5-C6-C7-C8 93°, 0.00
- 2: H10-O1-C2-C3 62°; O1-C2-C3-C4 -65°; C2-C3-C4-N5 101°; C4-N5-C6-C7 108°; N5-C6-C7-C8 -88°, 0.60
- 3: H10-O1-C2-C3 61°; O1-C2-C3-C4 -65°; C2-C3-C4-N5 105°; C4-N5-C6-C7 89°; N5-C6-C7-C8 78°, 0.88
- 4: H10-O1-C2-C3 62°; O1-C2-C3-C4 -63°; C2-C3-C4-N5 106°; C4-N5-C6-C7 -179°; N5-C6-C7-C8 -155°, 1.14
- 5: H10-O1-C2-C3 174°; O1-C2-C3-C4 -66°; C2-C3-C4-N5 -172°; C4-N5-C6-C7 123°; N5-C6-C7-C8 -157°, 1.55

OCC/C=N/C[C@@H]1CO1

- 1: H10-O1-C2-C3 -63°; O1-C2-C3-C4 63°; C2-C3-C4-N5 -9°; C4-N5-C6-C7 -111°; N5-C6-C7-C8 147°; hydrogen bond O1-H···N5 2.12 Å, 0.00
- 2: H10-O1-C2-C3 62°; O1-C2-C3-C4 -63°; C2-C3-C4-N5 9°; C4-N5-C6-C7 -110°; N5-C6-C7-C8 148°; hydrogen bond O1-H···N5 2.12 Å, 0.21
- 3: H10-O1-C2-C3 63°; O1-C2-C3-C4 -63°; C2-C3-C4-N5 8°; C4-N5-C6-C7 -120°; N5-C6-C7-C8 -90°; hydrogen bond O1-H···N5 2.12 Å, 0.76

OCC/C=N\C[C@@H]1CO1

- 1: H10-O1-C2-C3 -69°; O1-C2-C3-C4 74°; C2-C3-C4-N5 -93°; C4-N5-C6-C7 119°; N5-C6-C7-C8 16°; hydrogen bond O1-H···O9 1.92 Å, 0.00
- 2: H10-O1-C2-C3 -47°; O1-C2-C3-C4 -55°; C2-C3-C4-N5 124°; C4-N5-C6-C7 -91°; N5-C6-C7-C8 153°; hydrogen bond O1-H···O9 1.99 Å, 1.05
- 3: H10-O1-C2-C3 -171°; O1-C2-C3-C4 62°; C2-C3-C4-N5 115°; C4-N5-C6-C7 -93°; N5-C6-C7-C8 152°, 3.51
- 4: H10-O1-C2-C3 -176°; O1-C2-C3-C4 61°; C2-C3-C4-N5 106°; C4-N5-C6-C7 91°; N5-C6-C7-C8 18°, 4.08

OCC/C=N/CCCl

- 1: H9-O1-C2-C3 63°; O1-C2-C3-C4 -63°; C2-C3-C4-N5 8°; C4-N5-C6-C7 114°; N5-C6-C7-Cl8 -68°; hydrogen bond O1-H···N5 2.12 Å, 0.00
- 2: H9-O1-C2-C3 62°; O1-C2-C3-C4 -64°; C2-C3-C4-N5 9°; C4-N5-C6-C7 -113°; N5-C6-C7-Cl8 68°; hydrogen bond O1-H···N5 2.13 Å, 0.23

18
OCC/C=N/CCCl conformer 1, 0.00 kcal/mol
O -2.0645 0.8997 -1.4694
C -2.3181 -0.1678 -0.5792
C -1.8070 0.1180 0.8226
C -0.3240 0.3001 0.8947
N 0.4007 0.3726 -0.1460
C 1.8280 0.5172 0.0511
C 2.5587 -0.7130 -0.4432
Cl 2.2057 -2.1268 0.5891
H -1.1034 0.9605 -1.5147
H -3.3977 -0.3039 -0.5543
H -1.8685 -1.0950 -0.9461
H -2.0860 -0.6961 1.4973
H -2.2820 1.0219 1.2149
H 0.1201 0.3791 1.8934
H 2.1716 1.3643 -0.5462
H 2.0858 0.7025 1.0996
H 3.6332 -0.5625 -0.4127
H 2.2475 -0.9709 -1.4508

18
OCC/C=N/CCCl conformer 2, 0.23 kcal/mol
O -0.0613 0.1167 -2.4869
C -1.1559 0.8573 -1.9900
C -0.7945 1.6630 -0.7540
C -0.3996 0.8198 0.4170
N -0.2170 -0.4332 0.3166
C 0.1888 -1.1405 1.5137
C 1.5956 -1.6786 1.3625
Cl 2.7873 -0.3507 1.3135
H 0.1673 -0.4958 -1.7784
H -1.9982 0.1979 -1.7591
H -1.4652 1.5302 -2.7875
H -1.6369 2.2943 -0.4580
H 0.0347 2.3388 -0.9808
H -0.2608 1.3314 1.3760
H 0.1298 -0.5106 2.4082
H -0.4771 -1.9956 1.6460
H 1.8609 -2.3095 2.2051
H 1.7019 -2.2349 0.4361

OCC/C=N/CO

- 1: H8-O1-C2-C3 63°; O1-C2-C3-C4 -63°; C2-C3-C4-N5 8°; C4-N5-C6-O7 123°; N5-C6-O7-H16 52°; hydrogen bond O1-H···N5 2.14 Å, 0.00
- 2: H8-O1-C2-C3 -63°; O1-C2-C3-C4 63°; C2-C3-C4-N5 -6°; C4-N5-C6-O7 125°; N5-C6-O7-H16 56°; hydrogen bond O1-H···N5 2.13 Å, 0.13
- 3: H8-O1-C2-C3 63°; O1-C2-C3-C4 -62°; C2-C3-C4-N5 8°; C4-N5-C6-O7 1°; N5-C6-O7-H16 179°; hydrogen bond O1-H···N5 2.11 Å, 0.21
- 4: H8-O1-C2-C3 179°; O1-C2-C3-C4 179°; C2-C3-C4-N5 -1°; C4-N5-C6-O7 -126°; N5-C6-O7-H16 -49°, 2.82
- 5: H8-O1-C2-C3 176°; O1-C2-C3-C4 -64°; C2-C3-C4-N5 -121°; C4-N5-C6-O7 -127°; N5-C6-O7-H16 -48°, 2.99

16
OCC/C=N/CO conformer 1, 0.00 kcal/mol
O -0.1447 1.2647 1.9740
C -1.3272 0.9368 1.2747
C -1.3479 -0.5137 0.8245
C -0.2608 -0.8575 -0.1435
N 0.6749 -0.0484 -0.4316
C 1.6690 -0.4962 -1.3871
O 1.7406 0.3920 -2.4705
H 0.5643 1.1507 1.3316
H -2.1546 1.1184 1.9576
H -1.4581 1.5879 0.4056
H -1.2566 -1.1739 1.6915
H -2.3083 -0.7491 0.3574
H -0.3001 -1.8537 -0.5987
H 1.4243 -1.4731 -1.8108
H 2.6256 -0.5599 -0.8624
H 1.8597 1.2749 -2.1125

16
OCC/C=N/CO conformer 2, 0.13 kcal/mol
O 1.4219 -1.7944 0.0287
C 0.2355 -1.9146 0.7851
C -0.0969 -0.6389 1.5395
C -0.3585 0.5331 0.6478
N -0.1871 0.4829 -0.6096
C -0.4900 1.6800 -1.3692
O 0.6153 2.0707 -2.1387
H 1.2379 -1.1035 -0.6171
H -0.6083 -2.1867 0.1440
H 0.3976 -2.7263 1.4914
H 0.7249 -0.3774 2.2118
H -0.9759 -0.7935 2.1718
H -0.7009 1.4561 1.1294
H -1.3538 1.4569 -2.0003
H -0.7256 2.5297 -0.7241
H 0.8639 1.3257 -2.6907

16
OCC/C=N/CO conformer 3, 0.21 kcal/mol
O -0.6564 2.3756 -0.0465
C 0.5617 2.0272 0.5792
C 1.3148 0.9503 -0.1818
C 0.5838 -0.3529 -0.2802
N -0.6221 -0.4622 0.1076
C -1.2878 -1.7283 -0.0057
O -0.4511 -2.7362 -0.5426
H -1.1831 1.5683 -0.0252
H 1.1619 2.9343 0.6192
H 0.3877 1.6924 1.6063
H 2.2833 0.7663 0.2921
H 1.5308 1.2967 -1.1965
H 1.1206 -1.1998 -0.7049
H -1.6292 -2.0031 0.9952
H -2.1640 -1.5759 -0.6409
H -0.9509 -3.5528 -0.5752

16
OCC/C=N/CO conformer 4, 2.82 kcal/mol
O -2.4034 -1.8203 1.1126
C -1.5832 -0.8423 0.4843
C -0.1521 -1.2592 0.7276
C 0.8529 -0.3424 0.1138
N 0.5186 0.6815 -0.5571
C 1.5887 1.4911 -1.1005
O 1.4388 2.8280 -0.6963
H -3.3190 -1.5675 0.9915
H -1.7815 -0.7892 -0.5875
H -1.7581 0.1494 0.9053
H 0.0050 -2.2706 0.3445
H 0.0337 -1.3163 1.8029
H 1.9080 -0.5946 0.2731
H 2.5750 1.1759 -0.7494
H 1.5488 1.4023 -2.1895
H 0.5279 3.0741 -0.8752